Bond strengths of CS(=O)(=O)CC(=O)CCl, computed (gas phase, 298.15 K, machine-learned potential, ±0.5 kcal/mol)

bond: radicals formed | bond dissociation enthalpy (kcal/mol)
- C-H: [CH2]S(=O)(=O)CC(=O)CCl + hydrogen atom ([H]) | 104.8
- C-H: CS(=O)(=O)[CH]C(=O)CCl + hydrogen atom ([H]) | 100.0
- C-H: CS(=O)(=O)CC(=O)[CH]Cl + hydrogen atom ([H]) | 90.0
- C-C: [CH2]S(C)(=O)=O + O=[C]CCl | 85.6
- C-C: CS(=O)(=O)C[C]=O + [CH2]Cl | 82.8
- C-Cl: [CH2]C(=O)CS(C)(=O)=O + chlorine atom ([Cl]) | 75.5
- C-S: methyl radical ([CH3]) + O=C(CCl)C[S](=O)=O | 74.4
- C-S: C[S](=O)=O + [CH2]C(=O)CCl | 64.3